Proton affinities, calculated (isolated molecules, 298.15 K, ±1.8 kJ/mol)

**Clc1cnno1**

ion formed: atom | proton affinity (kJ/mol)
Clc1c[nH+]no1: N | 784
Clc1cn[nH+]o1: N | 759

**Clc1conc1Cl**

Clc1co[nH+]c1Cl: N | 812

**Clc1nc(Br)no1**

Clc1[nH+]c(Br)no1: N | 796
Clc1nc(Br)[nH+]o1: N | 783